Computed bond lengths and angles of CP(C)/C=N/C(=O)CC(F)F (gas phase, atoms numbered as in the SMILES, hydrogens last)

bond    length (Å)
C1-P2   1.838
P2-C3   1.827
P2-C4   1.812
C4=N5   1.279
N5-C6   1.414
C6=O7   1.208
C6-C8   1.508
C8-C9   1.503
C9-F10  1.359
C9-F11  1.360

angle       value (degrees)
C1-P2-C3    101.9
C1-P2-C4    97.6
C3-P2-C4    100.1
P2-C4-N5    122.8
C4-N5-C6    116.0
N5-C6-O7    123.5
N5-C6-C8    113.0
O7-C6-C8    123.3
C6-C8-C9    112.0
C8-C9-F10   109.6
C8-C9-F11   109.3
F10-C9-F11  107.0